Geometry and vibrations of C[C@]12NN[C@](N)(NN)[C@H]1C[C@H]2B(O)O, C6H16BN5O2, calculated (gas phase, Å, at the energy minimum)

30
C6H16BN5O2
H 1.9335 0.3633 0.7593
H -0.1562 3.5830 1.7270
H 0.5711 -2.7846 1.3534
H 1.1102 2.0766 -0.3576
C -0.1659 -1.5998 -1.0410
H -0.1988 -2.6855 -0.9166
C 0.5721 -0.9805 0.1902
C -0.4646 1.1725 0.5603
H -2.3899 1.8462 0.5753
C 1.2509 -1.9722 1.1007
H 1.5693 -1.4923 2.0276
C -0.7641 -0.3216 0.6597
O 0.4211 -2.2103 -3.4797
H -0.6703 1.5159 2.5444
H 2.1258 -2.3975 0.6081
H 1.1644 3.0676 2.5798
H -1.9363 -0.2298 -1.2269
H -2.2669 -1.6686 -0.2582
O 0.3890 0.0383 -2.9679
H 0.3781 0.6519 -2.2111
N 1.4906 0.1167 -0.1259
B 0.2583 -1.2325 -2.5323
H 0.2949 -3.0870 -3.1213
H -1.6443 2.0112 -0.8671
H -1.1292 -0.5924 1.6508
N 0.0771 1.5742 1.8583
N -1.5107 2.0821 0.1331
N 0.5932 2.9015 1.7652
C -1.4982 -0.9518 -0.5382
N 0.5959 1.2053 -0.4494

Harmonic vibrations (cm^-1): 46, 81, 127, 135, 184, 210, 222, 232, 238, 281, 290, 302, 322, 376, 385, 407, 441, 485, 532, 562, 568, 626, 662, 669, 682, 743, 796, 837, 852, 880, 885, 901, 917, 934, 948, 978, 992, 1018, 1028, 1042, 1061, 1072, 1109, 1129, 1135, 1166, 1180, 1185, 1194, 1224, 1261, 1272, 1275, 1308, 1326, 1344, 1351, 1396, 1415, 1438, 1461, 1474, 1491, 1497, 1501, 1519, 1646, 1648, 3029, 3032, 3061, 3074, 3106, 3117, 3119, 3407, 3446, 3477, 3498, 3503, 3531, 3593, 3605, 3909
Zero-point energy: 162.1 kcal/mol
Entropy at 298.15 K (vibrations below 60 cm^-1 counted as 60): 475.2 J/(mol K)
Rotational constants (GHz): 1.210, 0.511, 0.462